## Tautomers (calculated, isolated molecules, 298.15 K, ±0.3 to 0.8 kcal/mol)

tautomer A	tautomer B	ΔH (A to B) (kcal/mol)	ΔG (A to B) (kcal/mol)	B at equilibrium (%)
NC1=CCC(=O)O1	Nc1ccc(O)o1	15.6	14.9	<1
N=C1CC=C(O)O1	Nc1ccc(O)o1	0.9	0.4	34
N=C1CCC(=O)O1	Nc1ccc(O)o1	23.6	23.2	<1
C=C(O)NCN=CCN	CC(=O)NCN=CCN	-23.0	-23.6	>99
CC(O)=NCN=CCN	CC(=O)NCN=CCN	-9.7	-10.6	>99
CC(=O)C1C=CC=C2C=C(S)N=C21	CC(=O)c1cccc2cc(S)[nH]c12	-39.3	-38.6	>99
C=C(O)C1=C2N=C(S)C=C2C=CC1	CC(=O)c1cccc2cc(S)[nH]c12	-35.2	-35.9	>99
C=C(O)c1cccc2cc(S)[nH]c12	CC(=O)c1cccc2cc(S)[nH]c12	-15.6	-15.9	>99
C=C(O)c1cccc2c1N=C(S)C2	CC(=O)c1cccc2cc(S)[nH]c12	-19.6	-20.4	>99
Cc1cccc(N=Cc2ccc(CN=O)cc2)c1	Cc1cccc(N=Cc2ccc(C=NO)cc2)c1	-18.4	-17.9	>99
Cc1cccc(NC=c2ccc(=C=NO)cc2)c1	Cc1cccc(N=Cc2ccc(C=NO)cc2)c1	-38.2	-37.5	>99
Cc1cccc(NC=c2ccc(=CN=O)cc2)c1	Cc1cccc(N=Cc2ccc(C=NO)cc2)c1	-29.0	-29.2	>99
CN(C)C(C=C(O)O)C(O)=NCS	CN(C)C(CC(=O)O)C(=O)NCS	-33.1	-32.9	>99
CN(C)C(CC(=O)O)=C(O)NCS	CN(C)C(CC(=O)O)C(=O)NCS	-22.1	-21.6	>99
CN(C)C(C=C(O)O)C(=O)NCS	CN(C)C(CC(=O)O)C(=O)NCS	-23.4	-22.9	>99
CN(C)C(C=C(O)O)=C(O)NCS	CN(C)C(CC(=O)O)C(=O)NCS	-38.7	-38.2	>99
NCC(=CO)CC1CO1	NCC(C=O)CC1CO1	-4.4	-5.0	>99
OC(=CC1CC1)OCC1CC1	O=C(CC1CC1)OCC1CC1	-25.3	-25.8	>99
C=CCC(=CO)N=O	C=CCC(C=O)=NO	-17.3	-17.6	>99
C=CCC(C=O)N=O	C=CCC(C=O)=NO	-21.3	-20.5	>99
C#CC1COC(C(=N)O)C1	C#CC1COC(C(N)=O)C1	-12.5	-12.8	>99
C#CC1COC(=C(N)O)C1	C#CC1COC(C(N)=O)C1	-25.0	-24.9	>99
CC(C)(C)C1C=C(O)N(C(C)(C)C)CC1	CC(C)(C)C1CCN(C(C)(C)C)C(=O)C1	-24.1	-24.1	>99
C=C(O)Oc1ccnc(C(F)(F)F)c1	CC(=O)Oc1ccnc(C(F)(F)F)c1	-24.8	-25.4	>99
N=c1[nH]cc(CO)[nH]1	Nc1nc(CO)c[nH]1	-10.5	-10.5	>99
Nc1ncc(CO)[nH]1	Nc1nc(CO)c[nH]1	-0.4	-0.5	71